Isomers (computed, isolated molecules, 298.15 K)

C15H20N2S (±0.3 kcal/mol)

isomer	ΔH relative to the lowest isomer listed (kcal/mol)
C#C[C@@]12CC[C@H]1C[C@@H](N(C#N)[C@@H]1CCCSC1)C2	23.4
C#C[C@@]12CC[C@@H]1C[C@@H](N(C#N)[C@@H]1CCCSC1)C2	0.0
C#C[C@@]12CC[C@@H]1C[C@H](N(C#N)[C@H]1CCCSC1)C2	1.4
C#C[C@@]12CC[C@@H]1C[C@@H](N(C#N)[C@H]1CCCSC1)C2	0.0

C9H9FOS (±0.2 kcal/mol)

isomer	ΔH relative to the lowest isomer listed (kcal/mol)
C[S@@](=O)c1cccc(/C=C\F)c1	0.0
C[S@@](=O)c1cccc(/C=C/F)c1	0.6

C3H6BN3O2S (±0.5 kcal/mol)

isomer	ΔH relative to the lowest isomer listed (kcal/mol)
CNc1nnsc1B(O)O	16.8
OB(O)NNc1ccsn1	0.0

C5H5NO2S (±0.4 kcal/mol)

isomer	ΔH relative to the lowest isomer listed (kcal/mol)
COC(=O)c1cnsc1	0.0
CC(=O)c1cc(S)no1	34.5

C11H15F2N3O5S (±0.3 kcal/mol)

isomer	ΔH relative to the lowest isomer listed (kcal/mol)
CS(=O)(=O)/C=C/C(F)(F)c1cncc(COC[C@@H](O)NO)n1	0.0
CS(=O)(=O)/C=C\C(F)(F)c1cncc(COC[C@@H](O)NO)n1	4.0

C4H9FN2O (±0.18 kcal/mol)

isomer	ΔH relative to the lowest isomer listed (kcal/mol)
CO/C(CF)=N/CN	0.0
CO/C(CF)=N\CN	2.9

C16H14N6S (±0.3 kcal/mol)

isomer	ΔH relative to the lowest isomer listed (kcal/mol)
Cc1ncc(/C=C\c2ccns2)nc1/C=N/c1nccnc1C	5.1
Cc1ncc(/C=C/c2ccns2)nc1/C=N\c1nccnc1C	2.2
Cc1ncc(/C=C/c2ccns2)nc1/C=N/c1nccnc1C	0.0
Cc1ncc(/C=C\c2ccns2)nc1/C=N\c1nccnc1C	7.8

C13H14O4 (±0.7 kcal/mol)

isomer	ΔH relative to the lowest isomer listed (kcal/mol)
C=C(CO/C=C\CC(=O)O)Oc1ccccc1	51.8
CC(=O)CC(=O)CCC(=O)Oc1ccccc1	15.8
C=C[C@@H](OC(=O)CCC(=O)O)c1ccccc1	12.9
COc1ccc(/C=C/C(=O)OCC(C)=O)cc1	36.1
CC(=O)O[C@@H]1C[C@@H](Cc2ccccc2)C(=O)O1	0.0
COc1ccc(/C=C/C(=O)OC[C@@H]2CO2)cc1	64.7